Bond dissociation enthalpies, computed (gas phase, 298.15 K, ±3 kJ/mol):

C[Si](C)(C)c1c[nH]nn1

bond: radicals formed, bond dissociation enthalpy (kJ/mol)
C-Si: [CH3] + C[Si](C)c1c[nH]nn1, 384
C-H: [CH2][Si](C)(C)c1c[nH]nn1 + [H], 421
N-H: C[Si](C)(C)C1=C[N]N=N1 + [H], 448
C-Si: C[Si](C)C + [c]1c[nH]nn1, 470
C-H: C[Si](C)(C)c1[c][nH]nn1 + [H], 504

Cc1c[nH]nc1CC1CCc2ncccc2CC1NCNO

N-O: Cc1c[nH]nc1CC1CCc2ncccc2CC1NC[NH] + [OH], 269
C-N: [CH2]NC1Cc2cccnc2CCC1Cc1n[nH]cc1C + [NH]O, 272
O-H: Cc1c[nH]nc1CC1CCc2ncccc2CC1NCN[O] + [H], 317
C-C: [CH2]c1n[nH]cc1C + ONCNC1[CH]CCc2ncccc2C1, 330
N-H: Cc1c[nH]nc1CC1CCc2ncccc2CC1NC[N]O + [H], 341
C-N: Cc1c[nH]nc1CC1CCc2ncccc2CC1[NH] + [CH2]NO, 341
C-N: Cc1c[nH]nc1CC1[CH]Cc2cccnc2CC1 + [NH]CNO, 350
C-H: Cc1c[nH]nc1[CH]C1CCc2ncccc2CC1NCNO + [H], 363
C-H: Cc1c[nH]nc1CC1C[CH]c2ncccc2CC1NCNO + [H], 371
C-H: [CH2]c1c[nH]nc1CC1CCc2ncccc2CC1NCNO + [H], 379
C-H: Cc1c[nH]nc1CC1CCc2ncccc2C[C]1NCNO + [H], 386
C-H: Cc1c[nH]nc1CC1CCc2ncccc2CC1N[CH]NO + [H], 388
C-H: Cc1c[nH]nc1CC1CCc2ncccc2[CH]C1NCNO + [H], 389
N-H: Cc1c[nH]nc1CC1CCc2ncccc2CC1[N]CNO + [H], 398
C-H: Cc1c[nH]nc1CC1[CH]Cc2ncccc2CC1NCNO + [H], 407
C-H: Cc1c[nH]nc1C[C]1CCc2ncccc2CC1NCNO + [H], 408
N-H: CC1=C[N]N=C1CC1CCc2ncccc2CC1NCNO + [H], 424
C-H: Cc1c[nH]nc1CC1CCc2n[c]ccc2CC1NCNO + [H], 445
C-C: Cc1[c]n[nH]c1 + [CH2]C1CCc2ncccc2CC1NCNO, 458
C-C: [CH3] + ONCNC1Cc2cccnc2CCC1Cc1[c]c[nH]n1, 466
C-H: Cc1c[nH]nc1CC1CCc2ncc[c]c2CC1NCNO + [H], 467
C-H: Cc1c[nH]nc1CC1CCc2nc[c]cc2CC1NCNO + [H], 473
C-H: Cc1[c][nH]nc1CC1CCc2ncccc2CC1NCNO + [H], 499